Computed electron affinities of radicals (gas phase, 298.15 K, machine-learned potential, ±1.9 kJ/mol)

| radical | anion | electron affinity (kJ/mol) |
| --- | --- | --- |
| CC(C)OC(=O)[CH]O | CC(C)OC(=O)[CH-]O | 117.1 |
| CC(C)C1CCC=C1[NH] | CC(C)C1CCC=C1[NH-] | 119.0 |
| [NH]C=CC=CC1CO1 | [NH-]C=CC=CC1CO1 | 167.5 |
| CC(C)CC(O)[CH]C#N | CC(C)CC(O)[CH-]C#N | 190.6 |
| N#CN[CH]C(=O)O | N#CN[CH-]C(=O)O | 194.3 |
| NCC([CH]C(N)=O)CO | NCC([CH-]C(N)=O)CO | 203.6 |
| [CH2]C(=O)C=CC1CO1 | [CH2-]C(=O)C=CC1CO1 | 209.5 |
| O=C1C[C]1C1CO1 | O=C1C[C-]1C1CO1 | 213.1 |
| NCC(C[O])CC(N)=O | NCC(C[O-])CC(N)=O | 224.9 |
| CC(C)OC(=O)C[O] | CC(C)OC(=O)C[O-] | 227.3 |
| CC(C)CC([O])CC#N | CC(C)CC([O-])CC#N | 260.7 |
| [NH]C(=O)CC(CN)CO | [NH-]C(=O)CC(CN)CO | 314.8 |
| N#C[N]CC(=O)O | N#C[N-]CC(=O)O | 336.8 |
| COCC1=N[N]C=N1 | COCc1nc[n-]n1 | 339.7 |
| N#CNCC([O])=O | N#CNCC(=O)[O-] | 427.9 |